Calculated bond strengths (gas phase, 298.15 K, ±0.02 eV)

NC1OC1c1ccco1:

| bond | radicals formed | bond dissociation enthalpy (eV) |
| --- | --- | --- |
| C-H | NC1OC1c1[c]cco1 + hydrogen atom ([H]) | 5.209 |
| C-H | NC1OC1c1c[c]co1 + hydrogen atom ([H]) | 5.204 |
| C-H | NC1OC1c1cc[c]o1 + hydrogen atom ([H]) | 5.200 |
| C-C | NC1[CH]O1 + [c]1ccco1 | 4.979 |
| C-H | N[C]1OC1c1ccco1 + hydrogen atom ([H]) | 4.383 |
| N-H | [NH]C1OC1c1ccco1 + hydrogen atom ([H]) | 4.341 |
| C-N | amino radical ([NH2]) + [CH]1OC1c1ccco1 | 4.232 |
| C-H | NC1O[C]1c1ccco1 + hydrogen atom ([H]) | 4.103 |

C=Cc1ccc(S(C)(=O)=O)[nH]1:

| bond | radicals formed | bond dissociation enthalpy (eV) |
| --- | --- | --- |
| C-C | vinyl radical ([CH]=C) + CS(=O)(=O)c1cc[c][nH]1 | 5.423 |
| C-H | C=Cc1c[c]c(S(C)(=O)=O)[nH]1 + hydrogen atom ([H]) | 5.234 |
| C-H | C=Cc1[c]cc(S(C)(=O)=O)[nH]1 + hydrogen atom ([H]) | 5.193 |
| C-H | [CH]=Cc1ccc(S(C)(=O)=O)[nH]1 + hydrogen atom ([H]) | 4.822 |
| C-H | C=[C]c1ccc(S(C)(=O)=O)[nH]1 + hydrogen atom ([H]) | 4.530 |
| C-H | [CH2]S(=O)(=O)c1ccc(C=C)[nH]1 + hydrogen atom ([H]) | 4.477 |
| N-H | C=CC1=CC=C(S(C)(=O)=O)[N]1 + hydrogen atom ([H]) | 3.956 |
| C-S | C=Cc1cc[c][nH]1 + C[S](=O)=O | 3.928 |
| C-S | C=Cc1ccc([S](=O)=O)[nH]1 + methyl radical ([CH3]) | 3.124 |

CC(C=Nc1nc([Si](C)(C)C)cnc1CO)(c1c[nH]cn1)C(F)F:

| bond | radicals formed | bond dissociation enthalpy (eV) |
| --- | --- | --- |
| C-F | CC([CH]F)(C=Nc1nc([Si](C)(C)C)cnc1CO)c1c[nH]cn1 + fluorine atom ([F]) | 5.295 |
| C-H | CC(C=Nc1nc([Si](C)(C)C)cnc1CO)(c1[c][nH]cn1)C(F)F + hydrogen atom ([H]) | 5.247 |
| C-H | CC(C=Nc1nc([Si](C)(C)C)cnc1CO)(c1c[nH][c]n1)C(F)F + hydrogen atom ([H]) | 5.131 |
| O-H | CC(C=Nc1nc([Si](C)(C)C)cnc1C[O])(c1c[nH]cn1)C(F)F + hydrogen atom ([H]) | 4.826 |
| C-H | CC(C=Nc1nc([Si](C)(C)C)[c]nc1CO)(c1c[nH]cn1)C(F)F + hydrogen atom ([H]) | 4.676 |
| C-H | CC(C=Nc1nc([Si](C)(C)C)cnc1CO)([C](F)F)c1c[nH]cn1 + hydrogen atom ([H]) | 4.511 |
| C-H | [CH2]C(C=Nc1nc([Si](C)(C)C)cnc1CO)(c1c[nH]cn1)C(F)F + hydrogen atom ([H]) | 4.496 |
| C-H | [CH2][Si](C)(C)c1cnc(CO)c(N=CC(C)(c2c[nH]cn2)C(F)F)n1 + hydrogen atom ([H]) | 4.406 |
| C-H | CC([C]=Nc1nc([Si](C)(C)C)cnc1CO)(c1c[nH]cn1)C(F)F + hydrogen atom ([H]) | 4.334 |
| C-C | CC(C=Nc1[c]ncc([Si](C)(C)C)n1)(c1c[nH]cn1)C(F)F + [CH2]O | 4.323 |
| C-Si | CC(C=Nc1n[c]cnc1CO)(c1c[nH]cn1)C(F)F + C[Si](C)C | 4.286 |
| N-H | CC(C=Nc1nc([Si](C)(C)C)cnc1CO)(C1=C[N]C=N1)C(F)F + hydrogen atom ([H]) | 4.245 |
| C-C | C[C](C=Nc1nc([Si](C)(C)C)cnc1CO)C(F)F + [c]1c[nH]cn1 | 4.092 |
| C-Si | C[Si](C)c1cnc(CO)c(N=CC(C)(c2c[nH]cn2)C(F)F)n1 + methyl radical ([CH3]) | 3.980 |
| C-N | CC(C=[N])(c1c[nH]cn1)C(F)F + C[Si](C)(C)c1cnc(CO)[c]n1 | 3.957 |
| C-O | [CH2]c1ncc([Si](C)(C)C)nc1N=CC(C)(c1c[nH]cn1)C(F)F + hydroxyl radical ([OH]) | 3.723 |
| C-C | C[C](c1c[nH]cn1)C(F)F + [CH]=Nc1nc([Si](C)(C)C)cnc1CO | 3.594 |
| C-H | CC(C=Nc1nc([Si](C)(C)C)cnc1[CH]O)(c1c[nH]cn1)C(F)F + hydrogen atom ([H]) | 3.457 |
| C-C | C[C](C=Nc1nc([Si](C)(C)C)cnc1CO)c1c[nH]cn1 + F[CH]F | 3.050 |
| C-C | methyl radical ([CH3]) + C[Si](C)(C)c1cnc(CO)c(N=C[C](c2c[nH]cn2)C(F)F)n1 | 2.977 |

CN(C)CCS(C)=O:

| bond | radicals formed | bond dissociation enthalpy (eV) |
| --- | --- | --- |
| C-H | [CH2]S(=O)CCN(C)C + hydrogen atom ([H]) | 4.386 |
| C-H | CN(C)C[CH]S(C)=O + hydrogen atom ([H]) | 4.292 |
| C-H | [CH2]N(C)CCS(C)=O + hydrogen atom ([H]) | 4.019 |
| C-H | CN(C)[CH]CS(C)=O + hydrogen atom ([H]) | 3.839 |
| C-C | [CH2]N(C)C + [CH2]S(C)=O | 3.531 |
| C-N | C[N]C + [CH2]CS(C)=O | 3.378 |
| C-N | methyl radical ([CH3]) + C[N]CCS(C)=O | 3.378 |
| C-S | CN(C)CC[S]=O + methyl radical ([CH3]) | 2.358 |
| C-S | [CH2]CN(C)C + C[S]=O | 2.346 |

CC1CC(N(C)C)OC1=O:

| bond | radicals formed | bond dissociation enthalpy (eV) |
| --- | --- | --- |
| C-H | [CH2]C1CC(N(C)C)OC1=O + hydrogen atom ([H]) | 4.443 |
| C-H | CC1[CH]C(N(C)C)OC1=O + hydrogen atom ([H]) | 4.285 |
| C-H | [CH2]N(C)C1CC(C)C(=O)O1 + hydrogen atom ([H]) | 4.103 |
| C-H | CC1C[C](N(C)C)OC1=O + hydrogen atom ([H]) | 4.079 |
| C-H | C[C]1CC(N(C)C)OC1=O + hydrogen atom ([H]) | 3.898 |
| C-C | methyl radical ([CH3]) + CN(C)C1C[CH]C(=O)O1 | 3.662 |
| C-N | CC1C[CH]OC1=O + C[N]C | 3.607 |
| C-N | C[N]C1CC(C)C(=O)O1 + methyl radical ([CH3]) | 3.512 |

CCc1[nH]ncc1C#N:

| bond | radicals formed | bond dissociation enthalpy (eV) |
| --- | --- | --- |
| C-C | CCc1[c]cn[nH]1 + [C]#N | 6.216 |
| C-H | CCc1[nH]n[c]c1C#N + hydrogen atom ([H]) | 5.138 |
| C-C | ethyl radical ([CH2]C) + N#Cc1[c][nH]nc1 | 4.920 |
| N-H | CCC1=C(C#N)C=N[N]1 + hydrogen atom ([H]) | 4.705 |
| C-H | [CH2]Cc1[nH]ncc1C#N + hydrogen atom ([H]) | 4.409 |
| C-H | C[CH]c1[nH]ncc1C#N + hydrogen atom ([H]) | 3.795 |
| C-C | methyl radical ([CH3]) + [CH2]c1[nH]ncc1C#N | 3.390 |

c1ccc(Cc2ccncc2)cc1:

| bond | radicals formed | bond dissociation enthalpy (eV) |
| --- | --- | --- |
| C-H | [c]1cnccc1Cc1ccccc1 + hydrogen atom ([H]) | 4.900 |
| C-H | [c]1ccc(Cc2ccncc2)cc1 + hydrogen atom ([H]) | 4.899 |
| C-H | [c]1ccccc1Cc1ccncc1 + hydrogen atom ([H]) | 4.885 |
| C-H | [c]1cccc(Cc2ccncc2)c1 + hydrogen atom ([H]) | 4.882 |
| C-H | [c]1cc(Cc2ccccc2)ccn1 + hydrogen atom ([H]) | 4.643 |
| C-C | phenyl radical ([c]1ccccc1) + [CH2]c1ccncc1 | 3.961 |
| C-C | benzyl radical ([CH2]c1ccccc1) + [c]1ccncc1 | 3.920 |
| C-H | [CH](c1ccccc1)c1ccncc1 + hydrogen atom ([H]) | 3.616 |